Computed positions (bohr), displacements from the relaxed shape (bohr), forces (hartree/bohr, ±0.00018) and work on the way back, half of force times distance (hartree), distorted molecules. Atoms in the order of the SMILES, hydrogens last

# COS(=O)(=O)c1cccc(F)c1

atom x y z dx dy dz Fx Fy Fz work
C1 0.992 -6.178 2.241 0.305 -0.096 0.025 -0.1331 0.0081 -0.0337 0.0211
O2 0.294 -3.732 0.748 0.077 -0.002 -0.166 0.0161 -0.0063 0.0278 0.0017
S3 1.049 -1.327 2.436 -0.058 -0.028 0.026 0.1489 -0.0284 -0.0093 0.0040
O4 4.006 -1.371 2.766 0.212 -0.056 0.191 -0.1090 0.0018 -0.0155 0.0131
O5 -0.355 -1.320 4.700 0.012 -0.249 0.047 -0.0213 0.0108 0.0069 0.0013
C6 0.442 1.035 0.251 0.307 0.068 0.052 -0.1115 0.0145 0.0137 0.0163
C7 -2.289 1.967 0.188 -0.008 -0.011 -0.189 0.0722 -0.1061 0.1336 0.0123
C8 -3.030 3.639 -1.262 0.002 -0.130 0.131 -0.0589 0.1556 -0.1272 0.0185
C9 -1.374 4.574 -3.267 0.016 0.047 0.030 -0.0281 -0.0782 0.1158 0.0003
C10 0.853 3.649 -3.436 -0.153 0.169 -0.041 0.0648 -0.0788 0.0661 0.0130
F11 2.419 3.986 -5.203 -0.170 -0.242 0.018 0.0428 0.0288 -0.0668 0.0077
C12 1.896 1.850 -1.600 0.069 0.152 0.073 0.0045 0.0009 -0.0148 0.0003
H13 -0.191 -5.965 4.037 0.142 0.141 0.038 0.0238 -0.0090 -0.0224 -0.0006
H14 2.897 -6.213 2.527 0.192 0.101 -0.001 0.0494 -0.0084 0.0009 -0.0043
H15 -0.153 -7.636 0.879 -0.135 -0.100 -0.083 0.0445 0.0302 0.0381 0.0061
H16 -3.476 1.676 1.807 0.044 0.295 -0.076 0.0000 -0.0180 0.0072 0.0029
H17 -4.916 4.823 -1.175 -0.016 0.240 0.110 0.0369 -0.0371 0.0046 0.0045
H18 -2.027 5.701 -4.436 -0.094 -0.217 0.252 -0.0592 0.1084 -0.1118 0.0231
H19 3.646 0.840 -1.688 -0.066 -0.085 0.078 0.0170 0.0113 -0.0135 0.0016

Sum of the work: 0.1429 hartree. Energy above the relaxed shape: 0.1408 hartree

# N#CCC(=N)S

atom x y z dx dy dz Fx Fy Fz work
N1 -0.954 4.214 -2.810 0.000 0.000 0.000 0.0626 -0.1573 0.0442 0.0000
C2 -0.093 2.053 -2.209 0.079 -0.196 0.054 -0.0986 0.2450 -0.0723 0.0299
C3 0.839 -0.202 -1.497 0.000 0.000 0.000 0.0314 -0.0747 0.0236 0.0000
C4 -0.237 -1.166 0.976 0.000 0.000 0.000 0.0005 -0.0057 0.0041 0.0000
N5 -0.854 -3.478 1.095 0.000 0.000 0.000 0.0005 0.0007 -0.0005 0.0000
S6 -0.347 0.910 3.592 0.000 0.000 0.000 0.0001 -0.0002 0.0000 0.0000
H7 2.883 -0.023 -1.304 0.000 0.000 0.000 0.0028 -0.0036 0.0009 0.0000
H8 0.439 -1.612 -2.938 0.000 0.000 0.000 0.0015 -0.0045 0.0002 0.0000
H9 -1.491 -3.969 2.842 0.000 0.000 0.000 -0.0007 0.0001 0.0003 0.0000
H10 -0.106 3.076 2.308 0.000 0.000 0.000 -0.0001 0.0003 -0.0007 0.0000

Sum of the work: 0.0299 hartree. Energy above the relaxed shape: 0.0316 hartree

# C=CCCNC(=O)CCCl

atom x y z dx dy dz Fx Fy Fz work
C1 5.128 1.906 2.411 -0.200 0.162 -0.002 0.0080 -0.0350 -0.0647 0.0036
C2 4.810 0.215 0.128 -0.297 0.007 -0.301 0.1415 0.1884 0.0602 0.0294
C3 4.394 -2.218 0.583 0.400 0.173 0.041 -0.4290 0.2805 0.2799 0.0558
C4 1.531 -2.365 -0.884 0.000 0.196 0.058 -0.0154 -0.1047 -0.0085 0.0105
N5 -0.503 -0.866 0.043 -0.190 -0.035 -0.061 0.1578 0.0197 0.0298 0.0162
C6 -2.699 -0.714 -0.515 0.096 0.318 -0.040 -0.2128 -0.1738 -0.1105 0.0356
O7 -3.808 -2.979 -1.706 -0.146 -0.207 0.007 0.0434 0.1189 0.0460 0.0153
C8 -4.367 1.228 0.527 0.123 0.195 -0.033 -0.0792 -0.1145 0.0424 0.0167
C9 -6.054 2.414 -1.220 -0.126 0.120 0.347 0.0491 -0.0984 -0.1098 0.0280
Cl10 -3.831 3.723 -3.368 -0.016 -0.329 0.172 0.0192 0.0356 -0.0249 0.0082
H11 6.393 3.723 2.076 0.284 0.101 -0.151 -0.0395 -0.0376 0.0172 0.0088
H12 4.468 1.037 4.354 -0.288 -0.105 0.072 0.0153 0.0282 -0.0421 0.0052
H13 6.381 0.748 -1.561 0.682 -0.121 -0.140 -0.0570 -0.0098 0.0404 0.0217
H14 5.141 -3.289 -0.048 -0.177 0.467 0.211 0.3035 -0.4183 -0.2587 0.1518
H15 3.814 -2.954 2.624 0.161 -0.032 0.120 0.0200 0.0268 -0.0349 0.0009
H16 1.975 -2.108 -2.904 0.111 0.026 0.034 -0.0098 0.0077 0.0077 0.0003
H17 0.420 -4.404 -0.792 -0.323 0.052 0.057 0.0398 0.0406 -0.0043 0.0055
H18 -0.113 0.757 0.717 -0.438 -0.060 -0.090 0.0434 0.0555 0.0314 0.0126
H19 -5.646 -0.161 1.927 0.208 -0.286 0.113 0.0326 0.0428 -0.0250 0.0041
H20 -3.393 2.525 1.398 0.046 0.092 -0.246 0.0535 0.0688 0.0622 0.0033
H21 -7.195 3.812 -0.741 0.123 0.188 0.123 -0.0588 0.0502 0.0266 -0.0027
H22 -6.522 0.805 -2.668 0.302 -0.081 0.091 -0.0257 0.0284 0.0393 0.0032

Sum of the work: 0.4341 hartree. Energy above the relaxed shape: 0.4068 hartree

# C#C/C=C/[C@@H](C=O)B(O)O

atom x y z dx dy dz Fx Fy Fz work
C1 -6.606 3.771 1.329 0.000 0.000 0.000 -0.0009 0.0005 -0.0001 0.0000
C2 -4.656 2.602 1.507 0.000 0.000 0.000 0.0007 -0.0001 -0.0002 0.0000
C3 -2.346 1.247 1.777 0.000 0.000 0.000 -0.0005 0.0002 -0.0011 0.0000
C4 -1.278 -0.074 -0.105 0.000 0.000 0.000 0.0019 -0.0007 0.0073 0.0000
C5 1.200 -1.400 0.099 0.000 0.000 0.000 0.0137 -0.0118 0.0629 0.0000
C6 1.239 -3.908 -1.230 0.000 0.000 0.000 0.0017 -0.0011 0.0073 0.0000
O7 3.066 -5.287 -1.249 0.000 0.000 0.000 0.0000 -0.0005 -0.0017 0.0000
B8 3.574 0.313 -0.799 0.000 0.000 0.000 0.0008 -0.0014 0.0068 0.0000
O9 5.801 -0.758 -1.405 0.000 0.000 0.000 0.0000 0.0002 -0.0011 0.0000
O10 3.391 2.865 -0.866 0.000 0.000 0.000 -0.0007 0.0001 -0.0009 0.0000
H11 -8.325 4.792 1.160 0.000 0.000 0.000 0.0000 0.0000 0.0000 0.0000
H12 -1.448 1.308 3.617 0.000 0.000 0.000 0.0002 -0.0007 0.0001 0.0000
H13 -2.216 -0.108 -1.929 0.000 0.000 0.000 0.0006 -0.0007 -0.0005 0.0000
H14 1.785 -1.904 2.680 0.136 -0.117 0.595 -0.0176 0.0154 -0.0793 0.0257
H15 -0.492 -4.455 -2.255 0.000 0.000 0.000 -0.0002 0.0007 -0.0002 0.0000
H16 5.712 -2.576 -1.312 0.000 0.000 0.000 0.0001 -0.0002 0.0003 0.0000
H17 1.734 3.458 -0.426 0.000 0.000 0.000 0.0002 0.0000 0.0002 0.0000

Sum of the work: 0.0257 hartree. Energy above the relaxed shape: 0.0349 hartree

# NC(=O)[C@@H](O)[C@H](O)CCCO

atom x y z dx dy dz Fx Fy Fz work
N1 -1.148 6.028 2.113 0.044 0.007 0.016 0.0098 0.0232 -0.0773 0.0003
C2 0.515 4.720 0.705 -0.009 0.014 -0.036 0.0035 0.0015 0.0176 0.0003
O3 1.184 5.280 -1.406 -0.005 0.010 -0.016 0.0007 0.0041 -0.0137 -0.0001
C4 1.547 2.432 2.023 0.011 0.072 -0.032 -0.0188 -0.0277 0.0155 0.0013
O5 0.910 2.409 4.661 0.034 -0.020 0.017 -0.0008 0.0295 -0.0168 0.0005
C6 0.418 0.008 0.839 -0.047 0.047 -0.006 0.0302 -0.0184 0.0122 0.0012
O7 1.138 -2.017 2.557 0.019 -0.001 0.007 -0.0056 0.0145 -0.0021 0.0001
C8 1.474 -0.585 -1.721 -0.018 -0.059 0.074 0.0036 0.0264 -0.0381 0.0022
C9 0.847 -3.166 -2.903 -0.012 -0.026 -0.056 -0.0192 0.0142 0.0106 0.0004
C10 -2.008 -3.784 -2.846 -0.091 0.049 -0.038 0.0360 -0.0555 0.0079 0.0031
O11 -2.569 -4.526 -0.233 0.011 0.004 0.041 0.0284 0.0133 -0.0205 0.0002
H12 -1.802 7.641 1.396 0.020 -0.023 0.002 -0.0032 0.0051 -0.0016 0.0001
H13 -1.459 5.585 3.789 0.007 0.025 -0.127 -0.0129 -0.0218 0.0770 0.0052
H14 3.559 2.358 1.846 -0.030 -0.007 0.021 0.0145 0.0023 -0.0056 0.0003
H15 0.926 0.685 5.113 0.003 -0.003 -0.069 0.0006 -0.0219 0.0054 0.0002
H16 -1.593 0.134 0.760 0.003 -0.006 -0.032 -0.0169 0.0028 0.0030 0.0001
H17 -0.005 -3.370 2.152 0.027 0.014 -0.035 -0.0020 -0.0031 0.0007 0.0001
H18 3.555 -0.365 -1.709 0.011 -0.050 0.040 -0.0098 -0.0009 0.0024 0.0000
H19 0.749 0.963 -3.003 -0.030 0.019 0.047 0.0094 -0.0152 0.0096 0.0001
H20 1.536 -3.249 -4.833 0.024 -0.025 -0.032 -0.0003 0.0030 -0.0022 0.0000
H21 1.868 -4.555 -1.840 -0.021 0.044 -0.026 0.0017 -0.0141 0.0041 0.0004
H22 -2.321 -5.542 -4.104 -0.052 -0.115 -0.037 -0.0017 0.0320 0.0164 0.0021
H23 -3.086 -2.189 -3.374 -0.011 0.048 0.055 -0.0158 0.0146 -0.0086 -0.0002
H24 -4.283 -4.904 -0.171 0.072 -0.019 0.033 -0.0314 -0.0076 0.0042 0.0010

Sum of the work: 0.0187 hartree. Energy above the relaxed shape: 0.0185 hartree

# CC[C@@H]1O[C@@H]1Cc1ccccc1

atom x y z dx dy dz Fx Fy Fz work
C1 6.865 -2.855 -0.812 -0.007 -0.055 0.038 -0.0011 0.0254 -0.0190 0.0011
C2 4.169 -2.027 -0.368 0.024 0.011 -0.044 -0.0055 -0.0036 0.0258 0.0007
C3 3.214 -0.230 -2.285 0.016 0.000 0.005 0.0024 0.0088 -0.0096 0.0000
O4 4.203 2.332 -2.175 0.037 0.026 -0.002 0.0004 -0.0059 0.0054 0.0001
C5 1.564 1.936 -1.781 0.048 0.022 0.030 -0.0030 -0.0006 0.0077 0.0000
C6 0.440 2.552 0.826 0.011 -0.020 0.089 -0.0215 0.0054 -0.0431 0.0021
C7 -2.249 1.561 0.979 -0.044 0.028 -0.016 0.0190 -0.0281 0.0098 0.0009
C8 -4.330 2.915 0.151 -0.046 -0.024 -0.043 0.0184 0.0204 0.0007 0.0007
C9 -6.720 1.941 0.301 -0.005 -0.009 -0.039 0.0004 -0.0225 0.0092 0.0001
C10 -7.051 -0.483 1.299 0.047 -0.016 0.003 -0.0216 -0.0149 0.0013 0.0004
C11 -5.016 -1.982 2.103 0.022 -0.097 0.000 0.0059 0.0488 -0.0187 0.0023
C12 -2.590 -0.915 1.899 0.020 -0.023 -0.049 -0.0021 -0.0127 0.0078 0.0001
H13 8.035 -1.158 -0.822 -0.051 -0.020 0.031 0.0042 -0.0027 0.0002 0.0001
H14 7.050 -3.735 -2.659 0.007 -0.019 0.028 0.0008 -0.0025 -0.0007 0.0000
H15 7.525 -4.104 0.598 -0.042 0.002 0.019 0.0062 -0.0140 0.0151 0.0000
H16 2.991 -3.704 -0.302 0.068 -0.001 0.024 -0.0076 -0.0027 -0.0040 0.0003
H17 3.964 -1.170 1.524 -0.051 0.009 -0.017 0.0045 -0.0027 -0.0072 0.0001
H18 3.220 -0.957 -4.203 0.032 0.030 -0.003 -0.0015 -0.0001 -0.0013 0.0000
H19 0.475 2.585 -3.387 0.105 0.028 0.003 -0.0058 0.0013 0.0018 0.0003
H20 1.639 1.878 2.247 -0.008 0.027 0.019 0.0135 -0.0124 0.0224 0.0000
H21 0.352 4.569 0.977 -0.045 -0.058 0.062 0.0030 0.0144 0.0015 0.0004
H22 -4.030 4.853 -0.480 -0.036 0.026 0.063 -0.0017 -0.0044 -0.0017 0.0001
H23 -8.277 3.046 -0.308 0.029 -0.021 -0.020 -0.0131 0.0055 -0.0034 0.0002
H24 -8.993 -1.275 1.449 -0.008 -0.038 0.034 0.0167 0.0080 -0.0015 0.0002
H25 -5.343 -3.783 2.860 -0.022 -0.020 0.000 -0.0013 -0.0221 0.0085 -0.0002
H26 -0.974 -2.081 2.560 0.040 -0.079 -0.022 -0.0095 0.0138 -0.0069 0.0007

Sum of the work: 0.0104 hartree. Energy above the relaxed shape: 0.0103 hartree